Isomers, calculated (gas phase, 298.15 K):

C4H7N3O (±0.18 kcal/mol):

isomer,relative enthalpy (kcal/mol)
C1N=NN[C@H]1[C@H]1CO1,1.0
C1N=NN[C@H]1[C@@H]1CO1,0.0

C6H12OSi (±0.18 kcal/mol):

isomer,relative enthalpy (kcal/mol)
OCC/C=C\C=C/[SiH3],2.8
OCC/C=C\C=C\[SiH3],1.1
OCC/C=C/C=C/[SiH3],0.0
OCC/C=C/C=C\[SiH3],1.6

C7H10O4S (±0.2 kcal/mol):

isomer,relative enthalpy (kcal/mol)
COC(=O)[C@H]1C[C@@H](SC)C(=O)O1,0.0
COC(=O)[C@H]1C[C@H](SC)C(=O)O1,0.4

C6H10ClF (±0.18 kcal/mol):

isomer,relative enthalpy (kcal/mol)
F[C@@H]1CC[C@@H](Cl)CC1,0.0
F[C@@H]1CC[C@H](Cl)CC1,0.6

C13H24OS (±0.2 kcal/mol):

isomer,relative enthalpy (kcal/mol)
CCO[C@H]1CCC[C@@H]2CCSC[C@H]2CC1,0.2
CCO[C@H]1CCC[C@H]2CCSC[C@H]2CC1,0.0
CCO[C@H]1CCC[C@@H]2CCSC[C@@H]2CC1,2.5
CCO[C@H]1CCC[C@H]2CCSC[C@@H]2CC1,0.7

C7H11N (±0.4 kcal/mol):

isomer,relative enthalpy (kcal/mol)
C=CCC1=C[C@H]1CN,27.7
C=C[C@H]1C=C1N(C)C,31.2
C=CC[C@H]1C=C1CN,28.0
NC[C@H]1C=C1C1CC1,31.4
C=CC1=C[C@H](CN)C1,0.0
N[C@H]1C=C1C1CCC1,29.1